Calculated bond strengths of CN1CCOC(C#N)C1 (gas phase, 298.15 K, ±0.02 eV)

{"bond": "C-N", "radicals_formed": "methyl radical ([CH3]) + N#CC1C[N]CCO1", "bond_dissociation_enthalpy_ev": 3.542}
{"bond": "C-C", "radicals_formed": "CN1C[CH]OCC1 + [C]#N", "bond_dissociation_enthalpy_ev": 4.985}
{"bond": "C-H", "radicals_formed": "[CH2]N1CCOC(C#N)C1 + hydrogen atom ([H])", "bond_dissociation_enthalpy_ev": 4.060}
{"bond": "C-H", "radicals_formed": "CN1[CH]COC(C#N)C1 + hydrogen atom ([H])", "bond_dissociation_enthalpy_ev": 4.051}
{"bond": "C-H", "radicals_formed": "CN1C[CH]OC(C#N)C1 + hydrogen atom ([H])", "bond_dissociation_enthalpy_ev": 4.277}
{"bond": "C-H", "radicals_formed": "CN1CCO[C](C#N)C1 + hydrogen atom ([H])", "bond_dissociation_enthalpy_ev": 3.851}
{"bond": "C-H", "radicals_formed": "CN1[CH]C(C#N)OCC1 + hydrogen atom ([H])", "bond_dissociation_enthalpy_ev": 4.008}